# Tautomers (calculated, gas phase, 298.15 K, machine-learned potential, ±1.7 kJ/mol)

tautomer A       tautomer B       ΔH (A to B) (kJ/mol)  ΔG (A to B) (kJ/mol)
CCCNC(O)=NCF     CCCNC(=O)NCF     -62                   -62
CCCN=C(O)NCF     CCCNC(=O)NCF     -71                   -73
CCCNC(O)=NCN     CCCNC(=O)NCN     -56                   -57
CCCN=C(O)NCN     CCCNC(=O)NCN     -70                   -72
CCN=C(O)NCC=O    CCNC(=O)NCC=O    -73                   -72
CCNC(O)=NCC=O    CCNC(=O)NCC=O    -68                   -70
CCNC(O)=NC=CO    CCNC(=O)NCC=O    -80                   -80
CCNC(=O)NC=CO    CCNC(=O)NCC=O    -24                   -27
CCNC(O)=NCN      CCNC(=O)NCN      -55                   -57
CCN=C(O)NCN      CCNC(=O)NCN      -70                   -72
C=C(O)CN=C(O)NC  CNC(=O)NCC(C)=O  -116                  -122
CN=C(O)NC=C(C)O  CNC(=O)NCC(C)=O  -101                  -107
C=C(O)CNC(=O)NC  CNC(=O)NCC(C)=O  -41                   -47
CNC(O)=NC=C(C)O  CNC(=O)NCC(C)=O  -86                   -91
CN=C(O)NCCN      CNC(=O)NCCN      -67                   -65
CNC(O)=NCCN      CNC(=O)NCCN      -54                   -55
CNC(O)=NCCO      CNC(=O)NCCO      -61                   -64
CN=C(O)NCCO      CNC(=O)NCCO      -67                   -69
CNC(O)=NCF       CNC(=O)NCF       -61                   -62
CN=C(O)NCF       CNC(=O)NCF       -74                   -74
CN=C(O)NCN(C)C   CNC(=O)NCN(C)C   -60                   -63
CNC(O)=NCN(C)C   CNC(=O)NCN(C)C   -45                   -48
COCN=C(O)NCF     COCNC(=O)NCF     -58                   -59
COCNC(O)=NCF     COCNC(=O)NCF     -66                   -66
CSCN=C(O)NCF     CSCNC(=O)NCF     -57                   -59
CSCNC(O)=NCF     CSCNC(=O)NCF     -67                   -67
CSCN=C(O)NCO     CSCNC(=O)NCO     -69                   -70
CSCNC(O)=NCO     CSCNC(=O)NCO     -68                   -69